Reaction enthalpies from bond strengths, computed (isolated molecules, 298.15 K, bond dissociation enthalpies in kcal/mol, ±0.6 kcal/mol)

NC(=O)c1ccc2cccc(N)c2c1 + hydrogen, [H][H] -> ammonia, N + Nc1cccc2ccc(C=O)cc12
Broken: N-C in NC(=O)c1ccc2cccc(N)c2c1 97.7, H-H in hydrogen, [H][H] 104.1
Formed: N-H in ammonia, N 107.2, C-H in Nc1cccc2ccc(C=O)cc12 90.9
ΔH = 201.8 - 198.1 = 3.7 kcal/mol